Computed bond lengths and angles of C=CCc1ncccc1-c1ccc(N)cc1 (gas phase, atoms numbered as in the SMILES, hydrogens last)

bond	length (Å)
C1=C2	1.332
C2-C3	1.501
C3-C4	1.509
C4:N5	1.340
N5:C6	1.332
C6:C7	1.388
C7:C8	1.385
C8:C9	1.396
C9-C10	1.480
C10:C11	1.396
C11:C12	1.388
C12:C13	1.396
C13-N14	1.396
C13:C15	1.397
C15:C16	1.387
C9:C4	1.405
C16:C10	1.396
C1-H17	1.080
C1-H18	1.083
C2-H19	1.084
C3-H20	1.092
C3-H21	1.088
C6-H22	1.083
C7-H23	1.080
C8-H24	1.082
C11-H25	1.082
C12-H26	1.082
N14-H27	1.006
N14-H28	1.006
C15-H29	1.083
C16-H30	1.082

angle	value (degrees)
C1-C2-C3	124.4
C2-C3-C4	111.6
C3-C4-N5	114.3
C3-C4-C9	123.2
N5-C4-C9	122.5
C4-N5-C6	118.8
N5-C6-C7	123.2
C6-C7-C8	118.0
C7-C8-C9	120.1
C8-C9-C10	119.3
C8-C9-C4	117.4
C10-C9-C4	123.3
C9-C10-C11	120.4
C9-C10-C16	121.7